Proton affinities, calculated (isolated molecules, 298.15 K, ±0.02 eV)

CS(=O)(=O)c1ccc(C(CN)CO)nc1F:

ion formed	atom	proton affinity (eV)
CS(=O)(=O)c1ccc(C(C[NH3+])CO)nc1F	N	9.985
CS(=O)(=O)c1ccc(C(CN)CO)[nH+]c1F	N	9.584
CS(=O)(=[OH+])c1ccc(C(CN)CO)nc1F	O	8.507

CC(=O)c1cnccc1CO:

ion formed	atom	proton affinity (eV)
CC(=O)c1c[nH+]ccc1CO	N	9.618
CC(=[OH+])c1cnccc1CO	O	9.079

COCC(=N)[SiH3]:

ion formed	atom	proton affinity (eV)
COCC(=[NH2+])[SiH3]	N	9.823